Effects of one substituent, calculated (isolated molecules, 298.15 K, ±0.5 kcal/mol)

**Bond dissociation enthalpy**

substituent: molecule | product | bond dissociation enthalpy (kcal/mol)
- amino: NCC(N)CCc1ccccc1 | N[CH]CN + [CH2]Cc1ccccc1 | 82.8
- tert-butyl: CC(C)(C)C(CN)CCc1ccccc1 | CC(C)(C)[CH]CN + [CH2]Cc1ccccc1 | 86.1
- hydroxy: NCC(O)CCc1ccccc1 | NC[CH]O + [CH2]Cc1ccccc1 | 87.1
- hydroxymethyl: NCC(CO)CCc1ccccc1 | NC[CH]CO + [CH2]Cc1ccccc1 | 89.4
- H: NCCCCc1ccccc1 | [CH2]CN + [CH2]Cc1ccccc1 | 89.7
- propargyl: C#CCC(CN)CCc1ccccc1 | C#CC[CH]CN + [CH2]Cc1ccccc1 | 90.0

substituent: molecule | product | bond dissociation enthalpy (kcal/mol)
- vinyl: C=CC(C)(C)CBr | C=C[C](C)CBr + [CH3] | 72.0
- phenyl: CC(C)(CBr)c1ccccc1 | [CH3] + C[C](CBr)c1ccccc1 | 73.9
- amino: CC(C)(N)CBr | [CH3] + C[C](N)CBr | 75.3
- ethynyl: C#CC(C)(C)CBr | C#C[C](C)CBr + [CH3] | 75.8
- formyl: CC(C)(C=O)CBr | [CH3] + C[C](C=O)CBr | 76.7
- acetyl: CC(=O)C(C)(C)CBr | C[C](CBr)C(C)=O + [CH3] | 77.2
- methylthio: CSC(C)(C)CBr | CS[C](C)CBr + [CH3] | 77.9
- tert-butyl: CC(C)(C)C(C)(C)CBr | C[C](CBr)C(C)(C)C + [CH3] | 79.0
- cyano: CC(C)(C#N)CBr | [CH3] + C[C](C#N)CBr | 79.4
- carboxy: CC(C)(CBr)C(=O)O | [CH3] + C[C](CBr)C(=O)O | 79.4
- methoxycarbonyl: COC(=O)C(C)(C)CBr | COC(=O)[C](C)CBr + [CH3] | 79.7
- carbamoyl: CC(C)(CBr)C(N)=O | [CH3] + C[C](CBr)C(N)=O | 80.2
- cyclopropyl: CC(C)(CBr)C1CC1 | [CH3] + C[C](CBr)C1CC1 | 80.4
- mercapto: CC(C)(S)CBr | [CH3] + C[C](S)CBr | 80.6
- acetamido: CC(=O)NC(C)(C)CBr | C[C](CBr)NC(C)=O + [CH3] | 80.7
- isopropyl: CC(C)C(C)(C)CBr | C[C](CBr)C(C)C + [CH3] | 81.3
- hydroxy: CC(C)(O)CBr | [CH3] + C[C](O)CBr | 81.6
- ethyl: CCC(C)(C)CBr | CC[C](C)CBr + [CH3] | 82.7
- methyl: CC(C)(C)CBr | [CH3] + C[C](C)CBr | 83.1
- aminomethyl: CC(C)(CN)CBr | [CH3] + C[C](CN)CBr | 83.2
- benzyl: CC(C)(CBr)Cc1ccccc1 | [CH3] + C[C](CBr)Cc1ccccc1 | 83.4
- nitro: CC(C)(CBr)[N+](=O)[O-] | [CH3] + C[C](CBr)[N+](=O)[O-] | 83.9
- hydroxymethyl: CC(C)(CO)CBr | [CH3] + C[C](CO)CBr | 84.5
- methylsulfonyl: CC(C)(CBr)S(C)(=O)=O | [CH3] + C[C](CBr)S(C)(=O)=O | 84.6
- chloro: CC(C)(Cl)CBr | [CH3] + C[C](Cl)CBr | 85.2
- acetoxy: CC(=O)OC(C)(C)CBr | C[C](CBr)OC(C)=O + [CH3] | 85.3
- H: CC(C)CBr | [CH3] + C[CH]CBr | 85.4
- bromo: CC(C)(Br)CBr | [CH3] + C[C](Br)CBr | 86.3
- trifluoromethyl: CC(C)(CBr)C(F)(F)F | [CH3] + C[C](CBr)C(F)(F)F | 87.0
- fluoro: CC(C)(F)CBr | [CH3] + C[C](F)CBr | 87.4

**Proton affinity**

substituent: molecule | product | proton affinity (kcal/mol)
- cyano: CC(=O)OCC(N)CC#N | CC(=O)OCC([NH3+])CC#N | 218.3
- nitro: CC(=O)OCC(N)C[N+](=O)[O-] | CC(=O)OCC([NH3+])C[N+](=O)[O-] | 220.7
- trifluoromethyl: CC(=O)OCC(N)CC(F)(F)F | CC(=O)OCC([NH3+])CC(F)(F)F | 221.7
- fluoro: CC(=O)OCC(N)CF | CC(=O)OCC([NH3+])CF | 223.1
- chloro: CC(=O)OCC(N)CCl | CC(=O)OCC([NH3+])CCl | 223.6
- bromo: CC(=O)OCC(N)CBr | CC(=O)OCC([NH3+])CBr | 224.3
- mercapto: CC(=O)OCC(N)CS | CC(=O)OCC([NH3+])CS | 225.9
- H: CC(=O)OCC(C)N | CC(=O)OCC(C)[NH3+] | 226.6
- ethynyl: C#CCC(N)COC(C)=O | C#CCC([NH3+])COC(C)=O | 227.3
- hydroxy: CC(=O)OCC(N)CO | CC(=O)OCC([NH3+])CO | 228.0
- methylsulfonyl: CC(=O)OCC(N)CS(C)(=O)=O | CC(=O)OCC([NH3+])CS(C)(=O)=O | 228.2
- methyl: CCC(N)COC(C)=O | CCC([NH3+])COC(C)=O | 228.4
- acetoxy: CC(=O)OCC(N)COC(C)=O | CC(=O)OCC([NH3+])COC(C)=O | 228.5
- methylthio: CSCC(N)COC(C)=O | CSCC([NH3+])COC(C)=O | 228.6
- formyl: CC(=O)OCC(N)CC=O | CC(=O)OCC([NH3+])CC=O | 229.0
- ethyl: CCCC(N)COC(C)=O | CCCC([NH3+])COC(C)=O | 229.1
- isopropyl: CC(=O)OCC(N)CC(C)C | CC(=O)OCC([NH3+])CC(C)C | 229.4
- carboxy: CC(=O)OCC(N)CC(=O)O | CC(=O)OCC([NH3+])CC(=O)O | 229.6
- vinyl: C=CCC(N)COC(C)=O | C=CCC([NH3+])COC(C)=O | 229.9
- benzyl: CC(=O)OCC(N)CCc1ccccc1 | CC(=O)OCC([NH3+])CCc1ccccc1 | 230.1
- cyclopropyl: CC(=O)OCC(N)CC1CC1 | CC(=O)OCC([NH3+])CC1CC1 | 230.5
- methoxy: COCC(N)COC(C)=O | COCC([NH3+])COC(C)=O | 231.1
- tert-butyl: CC(=O)OCC(N)CC(C)(C)C | CC(=O)OCC([NH3+])CC(C)(C)C | 231.3
- phenyl: CC(=O)OCC(N)Cc1ccccc1 | CC(=O)OCC([NH3+])Cc1ccccc1 | 231.7
- methoxycarbonyl: COC(=O)CC(N)COC(C)=O | COC(=O)CC([NH3+])COC(C)=O | 231.7
- acetyl: CC(=O)CC(N)COC(C)=O | CC(=O)CC([NH3+])COC(C)=O | 231.7
- dimethylamino: CC(=O)OCC(N)CN(C)C | CC(=O)OCC([NH3+])CN(C)C | 233.1
- amino: CC(=O)OCC(N)CN | CC(=O)OCC([NH3+])CN | 233.5
- hydroxymethyl: CC(=O)OCC(N)CCO | CC(=O)OCC([NH3+])CCO | 234.7
- carbamoyl: CC(=O)OCC(N)CC(N)=O | CC(=O)OCC([NH3+])CC(N)=O | 234.9
- acetamido: CC(=O)NCC(N)COC(C)=O | CC(=O)NCC([NH3+])COC(C)=O | 236.4
- aminomethyl: CC(=O)OCC(N)CCN | CC(=O)OCC([NH3+])CCN | 238.6